## Proton affinities, computed (isolated molecules, 298.15 K, from a machine-learned potential, ±0.6 kcal/mol)

### O=C(C1CC2CSCNC2C1)C1(S)CCCC1

ion formed	atom	proton affinity (kcal/mol)
[OH+]=C(C1CC2CSCNC2C1)C1(S)CCCC1	O	204.7
O=C(C1CC2CSCNC2C1)C1([SH2+])CCCC1	S	196.2

### CC(C)C1CC(Cc2ccccc2)CO1

ion formed	atom	proton affinity (kcal/mol)
CC(C)C1CC(Cc2ccccc2)C[OH+]1	O	211.5

### CC(=O)NC1CCCC(S(C)(=O)=O)O1

ion formed	atom	proton affinity (kcal/mol)
CC(=[OH+])NC1CCCC(S(C)(=O)=O)O1	O	216.7